# Conformers (computed, isolated molecules, atoms numbered as in the SMILES, hydrogens last, machine-learned potential, ±0.4 kJ/mol)

## CSc1ccccc1Cc1ncoc1N(C)C

conformer: shape | ΔE (kJ/mol)
- 1: C1-S2-C3-C4 0°; C7-C8-C9-C10 10°; C8-C9-C10-N11 -91°; O13-C14-N15-C16 -51° | 0.00
- 2: C1-S2-C3-C4 92°; C7-C8-C9-C10 -46°; C8-C9-C10-N11 103°; O13-C14-N15-C16 49° | 0.78
- 3: C1-S2-C3-C4 99°; C7-C8-C9-C10 -49°; C8-C9-C10-N11 79°; O13-C14-N15-C16 -64° | 1.41
- 4: C1-S2-C3-C4 -112°; C7-C8-C9-C10 -33°; C8-C9-C10-N11 107°; O13-C14-N15-C16 -64° | 3.64
- 5: C1-S2-C3-C4 86°; C7-C8-C9-C10 -102°; C8-C9-C10-N11 45°; O13-C14-N15-C16 -174° | 4.78

## CSc1ccccc1O[C@H]1CCC[C@H]([P@](C)[C@H](F)NCC(F)F)C1

- 1: C1-S2-C3-C4 -123°; C7-C8-O9-C10 -38°; C8-O9-C10-C11 179°; C13-C14-P15-C16 169°; C14-P15-C17-F18 170° | 0.00
- 2: C1-S2-C3-C4 -124°; C7-C8-O9-C10 -63°; C8-O9-C10-C11 146°; C13-C14-P15-C16 -92°; C14-P15-C17-F18 -64° | 2.75
- 3: C1-S2-C3-C4 3°; C7-C8-O9-C10 -31°; C8-O9-C10-C11 176°; C13-C14-P15-C16 58°; C14-P15-C17-F18 -163°; O9 on C10 axial; P15 on C14 equatorial | 6.13
- 4: C1-S2-C3-C4 -2°; C7-C8-O9-C10 19°; C8-O9-C10-C11 67°; C13-C14-P15-C16 163°; C14-P15-C17-F18 175° | 6.93
- 5: C1-S2-C3-C4 -70°; C7-C8-O9-C10 112°; C8-O9-C10-C11 177°; C13-C14-P15-C16 62°; C14-P15-C17-F18 -56° | 21.19

## CSc1ccccc1O[C@H]1CCC[C@H]([P@](C)[C@@H](F)NCC(F)F)C1

- 1: C1-S2-C3-C4 -1°; C7-C8-O9-C10 8°; C8-O9-C10-C11 76°; C13-C14-P15-C16 167°; C14-P15-C17-F18 147°; O9 on C10 equatorial; P15 on C14 axial | 0.00
- 2: C1-S2-C3-C4 -120°; C7-C8-O9-C10 -60°; C8-O9-C10-C11 159°; C13-C14-P15-C16 66°; C14-P15-C17-F18 156°; O9 on C10 equatorial; P15 on C14 axial | 11.59
- 3: C1-S2-C3-C4 -120°; C7-C8-O9-C10 -46°; C8-O9-C10-C11 177°; C13-C14-P15-C16 160°; C14-P15-C17-F18 40° | 15.70
- 4: C1-S2-C3-C4 -76°; C7-C8-O9-C10 120°; C8-O9-C10-C11 -173°; C13-C14-P15-C16 169°; C14-P15-C17-F18 -87°; O9 on C10 axial; P15 on C14 equatorial | 16.09
- 5: C1-S2-C3-C4 -120°; C7-C8-O9-C10 -15°; C8-O9-C10-C11 171°; C13-C14-P15-C16 60°; C14-P15-C17-F18 168° | 24.03

## CSc1ccccc1O[C@H]1CCC[C@H]([P@@](C)[C@H](F)NCC(F)F)C1

- 1: C1-S2-C3-C4 -119°; C7-C8-O9-C10 -43°; C8-O9-C10-C11 -179°; C13-C14-P15-C16 -13°; C14-P15-C17-F18 80°; O9 on C10 axial; P15 on C14 equatorial | 0.00
- 2: C1-S2-C3-C4 -127°; C7-C8-O9-C10 -120°; C8-O9-C10-C11 53°; C13-C14-P15-C16 64°; C14-P15-C17-F18 -152°; O9 on C10 axial; P15 on C14 equatorial | 14.98
- 3: C1-S2-C3-C4 -118°; C7-C8-O9-C10 -11°; C8-O9-C10-C11 168°; C13-C14-P15-C16 -4°; C14-P15-C17-F18 70°; O9 on C10 equatorial; P15 on C14 axial | 16.11
- 4: C1-S2-C3-C4 -120°; C7-C8-O9-C10 -79°; C8-O9-C10-C11 -43°; C13-C14-P15-C16 78°; C14-P15-C17-F18 -40°; O9 on C10 equatorial; P15 on C14 axial | 17.81
- 5: C1-S2-C3-C4 120°; C7-C8-O9-C10 -1°; C8-O9-C10-C11 161°; C13-C14-P15-C16 -6°; C14-P15-C17-F18 71°; O9 on C10 equatorial; P15 on C14 axial | 30.24

## CSc1ccccc1OC[C@H]1C[C@H](F)[C@H]2[C@@H](Cl)CNC[C@]2(F)C1

- 1: C1-S2-C3-C4 -119°; C7-C8-O9-C10 -8°; C8-O9-C10-C11 -175°; O9-C10-C11-C12 64°; C10 on C11 axial; F14 on C13 equatorial; C16 on C15 equatorial; C20 on C21 equatorial; F22 on C21 axial; C13 on C15 equatorial; Cl17 on C16 axial; F22 on C21 axial; C23 on C21 equatorial | 0.00
- 2: C1-S2-C3-C4 -120°; C7-C8-O9-C10 -5°; C8-O9-C10-C11 -174°; O9-C10-C11-C12 68°; C10 on C11 axial; F14 on C13 equatorial; C16 on C15 equatorial; C20 on C21 equatorial; F22 on C21 axial; C13 on C15 equatorial; Cl17 on C16 axial; F22 on C21 axial; C23 on C21 equatorial | 0.06
- 3: C1-S2-C3-C4 -114°; C7-C8-O9-C10 -100°; C8-O9-C10-C11 -180°; O9-C10-C11-C12 60°; C10 on C11 axial; F14 on C13 equatorial; C16 on C15 equatorial; C20 on C21 equatorial; F22 on C21 axial; C13 on C15 equatorial; Cl17 on C16 axial; F22 on C21 axial; C23 on C21 equatorial | 2.89
- 4: C1-S2-C3-C4 -118°; C7-C8-O9-C10 -81°; C8-O9-C10-C11 173°; O9-C10-C11-C12 -179°; C10 on C11 axial; F14 on C13 equatorial; C16 on C15 equatorial; C20 on C21 equatorial; F22 on C21 axial; C13 on C15 equatorial; Cl17 on C16 axial; F22 on C21 axial; C23 on C21 equatorial | 5.70
- 5: C1-S2-C3-C4 122°; C7-C8-O9-C10 9°; C8-O9-C10-C11 176°; O9-C10-C11-C12 -56° | 11.64

## CSc1ccccc1OC[C@H]1C[C@H](F)[C@@H]2[C@@H](Cl)CNC[C@]2(F)C1

- 1: C1-S2-C3-C4 -119°; C7-C8-O9-C10 -8°; C8-O9-C10-C11 -175°; O9-C10-C11-C12 170° | 0.00
- 2: C1-S2-C3-C4 -116°; C7-C8-O9-C10 -9°; C8-O9-C10-C11 -172°; O9-C10-C11-C12 174° | 1.52
- 3: C1-S2-C3-C4 120°; C7-C8-O9-C10 29°; C8-O9-C10-C11 65°; O9-C10-C11-C12 56° | 2.72
- 4: C1-S2-C3-C4 123°; C7-C8-O9-C10 1°; C8-O9-C10-C11 -80°; O9-C10-C11-C12 180° | 5.26
- 5: C1-S2-C3-C4 -116°; C7-C8-O9-C10 -89°; C8-O9-C10-C11 -176°; O9-C10-C11-C12 59° | 5.44